# Conformers, calculated (isolated molecules, atoms numbered as in the SMILES, hydrogens last, ±0.4 kJ/mol)

## COc1ccc(S)o1

| conformer | shape | energy above the lowest (kJ/mol) |
| --- | --- | --- |
| 1 | C1-O2-C3-C4 0°; C5-C6-S7-H14 -107° | 0.00 |
| 2 | C1-O2-C3-C4 -163°; C5-C6-S7-H14 -106° | 3.97 |
| 3 | C1-O2-C3-C4 1°; C5-C6-S7-H14 2° | 12.86 |

14
COc1ccc(S)o1 conformer 1, 0.00 kJ/mol
C -2.5173 -0.4941 0.2206
O -1.6087 0.5779 0.4323
C -0.3592 0.2869 0.0810
C 0.2513 -0.8139 -0.4366
C 1.6307 -0.4423 -0.5580
C 1.7425 0.8328 -0.1115
S 3.0790 1.9348 -0.0646
O 0.5003 1.2977 0.2815
H -2.2250 -1.3632 0.8103
H -2.5503 -0.7622 -0.8357
H -3.4874 -0.1356 0.5429
H -0.2052 -1.7522 -0.6897
H 2.4412 -1.0444 -0.9278
H 3.3081 1.8778 1.2552

14
COc1ccc(S)o1 conformer 2, 3.97 kJ/mol
C -0.0426 -2.4064 -0.6195
O 0.0609 -1.2097 -1.3930
C -0.0610 -0.0697 -0.7155
C -0.3221 1.1870 -1.1591
C -0.2592 2.0127 0.0071
C 0.0245 1.2060 1.0609
S 0.1286 1.5026 2.7644
O 0.1443 -0.1014 0.6183
H -0.9850 -2.4287 -0.0751
H 0.7840 -2.4852 0.0824
H -0.0043 -3.2185 -1.3361
H -0.5233 1.4734 -2.1742
H -0.4094 3.0756 0.0665
H 1.4646 1.4623 2.8728

14
COc1ccc(S)o1 conformer 3, 12.86 kJ/mol
C 0.9204 1.3949 2.0192
O 0.3724 1.6551 0.7350
C 0.0535 0.5443 0.0720
C 0.1137 -0.7832 0.3391
C -0.4129 -1.4289 -0.8385
C -0.7386 -0.4388 -1.7004
S -1.4130 -0.3508 -3.3100
O -0.4571 0.7871 -1.1560
H 1.8530 0.8370 1.9282
H 0.2140 0.8292 2.6279
H 1.1076 2.3616 2.4712
H 0.4734 -1.2488 1.2373
H -0.5265 -2.4846 -1.0060
H -1.5599 -1.6739 -3.4189

## COc1ccc([N+](=O)[O-])o1

| conformer | shape | energy above the lowest (kJ/mol) |
| --- | --- | --- |
| 1 | C1-O2-C3-C4 0°; C5-C6-N7-O8 1° | 0.00 |
| 2 | C1-O2-C3-C4 -179°; C5-C6-N7-O8 0° | 0.79 |

15
COc1ccc([N+](=O)[O-])o1 conformer 1, 0.00 kJ/mol
C 2.5296 0.9832 -0.6999
O 1.3250 0.5045 -1.2922
C 0.4031 0.1506 -0.4136
C 0.3338 0.1390 0.9516
C -0.9673 -0.3637 1.2543
C -1.5490 -0.6038 0.0559
N -2.8372 -1.1119 -0.2671
O -3.5659 -1.3700 0.6853
O -3.1209 -1.2526 -1.4468
O -0.7294 -0.2976 -0.9814
H 2.3283 1.8660 -0.0938
H 3.1850 1.2382 -1.5233
H 2.9837 0.2058 -0.0862
H 1.0978 0.4429 1.6418
H -1.4166 -0.5307 2.2154

15
COc1ccc([N+](=O)[O-])o1 conformer 2, 0.79 kJ/mol
C 2.1414 -1.4802 -0.3825
O 1.8252 -0.5995 0.7034
C 0.6646 0.0279 0.6332
C 0.0982 0.9256 1.4928
C -1.1535 1.2660 0.9102
C -1.2327 0.5507 -0.2392
N -2.2441 0.4785 -1.2294
O -3.2326 1.1803 -1.0429
O -2.0637 -0.2659 -2.1837
O -0.1274 -0.2184 -0.4307
H 1.4040 -2.2758 -0.4541
H 3.1161 -1.8868 -0.1432
H 2.1784 -0.9298 -1.3194
H 0.5282 1.2837 2.4088
H -1.9021 1.9436 1.2767

## CP(C)(=O)c1ccc(F)o1

| conformer | shape | energy above the lowest (kJ/mol) |
| --- | --- | --- |
| 1 | C1-P2-C5-C6 125° | 0.00 |
| 2 | C1-P2-C5-C6 53° | 17.02 |

18
CP(C)(=O)c1ccc(F)o1 conformer 1, 0.00 kJ/mol
C -1.8034 -1.3807 -0.1238
P -0.9529 0.0228 -0.8547
C -1.7358 1.4649 -0.1234
O -0.8778 0.0211 -2.3254
C 0.6845 -0.0163 -0.1356
C 1.9063 -0.0422 -0.7266
C 2.8844 -0.0675 0.3214
C 2.1524 -0.0543 1.4558
F 2.5004 -0.0663 2.7183
O 0.8337 -0.0238 1.2422
H -1.7311 -1.3537 0.9630
H -2.8507 -1.3546 -0.4213
H -1.3503 -2.2969 -0.4965
H -2.7836 1.4880 -0.4194
H -1.2409 2.3589 -0.4968
H -1.6633 1.4344 0.9632
H 2.0730 -0.0432 -1.7892
H 3.9551 -0.0906 0.2487

18
CP(C)(=O)c1ccc(F)o1 conformer 2, 17.02 kJ/mol
C 1.0099 1.5770 -1.2732
P 1.0535 0.7143 0.3039
C 2.1613 -0.6764 0.0342
O 1.3846 1.5551 1.4634
C -0.5765 -0.0465 0.4214
C -1.3009 -0.8578 -0.3989
C -2.5414 -1.1347 0.2588
C -2.4468 -0.4577 1.4250
F -3.2781 -0.3405 2.4280
O -1.3001 0.2033 1.5678
H 0.3112 2.4073 -1.1959
H 2.0045 1.9663 -1.4870
H 0.6975 0.9144 -2.0796
H 2.1883 -1.2799 0.9391
H 1.8279 -1.2913 -0.8010
H 3.1609 -0.2948 -0.1697
H -0.9899 -1.2216 -1.3632
H -3.3659 -1.7366 -0.0730

## CP(C)(=O)c1ccco1

| conformer | shape | energy above the lowest (kJ/mol) |
| --- | --- | --- |
| 1 | C1-P2-C5-C6 -125° | 0.00 |
| 2 | C1-P2-C5-C6 -55° | 15.78 |

18
CP(C)(=O)c1ccco1 conformer 1, 0.00 kJ/mol
C -0.3284 0.2801 -2.2290
P -0.9077 -0.5134 -0.7244
C -2.1943 0.5733 -0.0975
O -1.2935 -1.9275 -0.8682
C 0.4444 -0.3225 0.4340
C 1.1216 -1.2584 1.1495
C 2.1008 -0.5501 1.9139
C 1.9431 0.7599 1.6031
O 0.9394 0.9272 0.7032
H 0.0226 1.2907 -2.0234
H -1.1447 0.3152 -2.9490
H 0.4859 -0.3106 -2.6433
H -1.8073 1.5788 0.0635
H -2.5638 0.1707 0.8432
H -3.0119 0.6054 -0.8162
H 0.9312 -2.3166 1.1203
H 2.8214 -0.9591 2.5987
H 2.4412 1.6570 1.9216

18
CP(C)(=O)c1ccco1 conformer 2, 15.78 kJ/mol
C 0.5961 0.2204 -2.1642
P 0.0755 -0.9462 -0.8975
C 1.6068 -1.5687 -0.1879
O -0.8569 -1.9844 -1.3610
C -0.6024 0.1052 0.4017
C -0.0983 1.1576 1.1081
C -1.1258 1.5730 2.0081
C -2.1732 0.7414 1.7788
O -1.8773 -0.1548 0.8099
H -0.2901 0.6864 -2.5903
H 1.1241 -0.3231 -2.9466
H 1.2462 0.9903 -1.7507
H 1.3613 -2.2306 0.6399
H 2.2348 -0.7552 0.1736
H 2.1426 -2.1336 -0.9493
H 0.8831 1.5866 0.9991
H -1.0901 2.3743 2.7239
H -3.1562 0.6615 2.2043

## CP(C)c1ccc(-c2ccc(C(F)(F)F)cc2)o1

| conformer | shape | energy above the lowest (kJ/mol) |
| --- | --- | --- |
| 1 | C1-P2-C4-C5 128°; C6-C7-C8-C9 0°; C10-C11-C12-F13 88° | 0.00 |
| 2 | C1-P2-C4-C5 -129°; C6-C7-C8-C9 -7°; C10-C11-C12-F13 24° | 0.05 |
| 3 | C1-P2-C4-C5 105°; C6-C7-C8-C9 -7°; C10-C11-C12-F13 -47° | 4.95 |
| 4 | C1-P2-C4-C5 51°; C6-C7-C8-C9 0°; C10-C11-C12-F13 87° | 8.76 |

## CP(C)c1ccc(-c2cccs2)o1

| conformer | shape | energy above the lowest (kJ/mol) |
| --- | --- | --- |
| 1 | C1-P2-C4-C5 129°; C6-C7-C8-C9 180° | 0.00 |
| 2 | C1-P2-C4-C5 127°; C6-C7-C8-C9 -3° | 0.58 |
| 3 | C1-P2-C4-C5 50°; C6-C7-C8-C9 -180° | 9.51 |